**Vibrations (computed, isolated molecules, harmonic)**

O=S(=O)(Nc1ccccc1)[C@@H]1CCN[C@@H]1Oc1cccnn1, C14H16N4O3S:

Harmonic vibrations (cm^-1): 28, 34, 42, 48, 68, 74, 120, 145, 154, 160, 199, 223, 253, 262, 284, 323, 332, 381, 387, 408, 416, 427, 505, 511, 545, 548, 579, 617, 626, 628, 641, 642, 707, 728, 750, 753, 774, 827, 841, 857, 862, 878, 906, 922, 934, 941, 943, 961, 985, 990, 1005, 1009, 1018, 1019, 1028, 1051, 1057, 1062, 1105, 1120, 1128, 1157, 1173, 1183, 1195, 1203, 1207, 1233, 1255, 1260, 1293, 1302, 1306, 1311, 1344, 1353, 1356, 1378, 1398, 1401, 1430, 1461, 1463, 1484, 1502, 1528, 1534, 1538, 1600, 1643, 1644, 1651, 3028, 3042, 3079, 3097, 3127, 3153, 3173, 3186, 3195, 3198, 3208, 3212, 3227, 3228, 3446, 3627
Zero-point energy: 188.4 kcal/mol
Entropy at 298.15 K (vibrations below 60 cm^-1 counted as 60): 587.1 J/(mol K)
Rotational constants (GHz): 0.370, 0.229, 0.187

O=S(=O)(Nc1ccccc1)[C@@H]1CCS[C@H]2OCCC[C@H]21, C14H19NO3S2:

Harmonic vibrations (cm^-1): 18, 29, 34, 52, 115, 136, 154, 168, 190, 219, 254, 266, 280, 301, 319, 332, 345, 363, 400, 414, 438, 449, 475, 500, 510, 541, 566, 614, 626, 634, 686, 692, 706, 762, 777, 803, 818, 845, 847, 870, 896, 909, 918, 921, 934, 962, 986, 995, 999, 1006, 1018, 1030, 1051, 1064, 1071, 1105, 1113, 1125, 1152, 1170, 1174, 1185, 1200, 1204, 1230, 1248, 1250, 1258, 1287, 1303, 1308, 1314, 1332, 1341, 1348, 1360, 1372, 1382, 1389, 1392, 1404, 1411, 1439, 1490, 1490, 1497, 1500, 1508, 1511, 1534, 1640, 1650, 2987, 2993, 3034, 3042, 3056, 3061, 3072, 3077, 3088, 3110, 3112, 3120, 3135, 3172, 3189, 3199, 3212, 3234, 3597
Zero-point energy: 202.2 kcal/mol
Entropy at 298.15 K (vibrations below 60 cm^-1 counted as 60): 561.7 J/(mol K)
Rotational constants (GHz): 0.520, 0.195, 0.175

O=S(=O)(Nc1ccccc1)[C@@H]1CCc2cc[nH]c2CC1, C15H18N2O2S:

Harmonic vibrations (cm^-1): 20, 24, 39, 49, 120, 137, 141, 174, 189, 208, 260, 278, 289, 319, 328, 333, 390, 414, 438, 456, 465, 479, 513, 539, 546, 613, 615, 625, 639, 648, 677, 700, 707, 731, 766, 774, 835, 847, 848, 853, 864, 908, 918, 926, 937, 961, 986, 1006, 1012, 1018, 1050, 1054, 1081, 1086, 1098, 1105, 1124, 1167, 1173, 1183, 1187, 1200, 1202, 1239, 1250, 1270, 1283, 1302, 1304, 1328, 1331, 1347, 1376, 1381, 1386, 1390, 1415, 1435, 1448, 1481, 1485, 1492, 1498, 1508, 1511, 1525, 1533, 1636, 1640, 1651, 3008, 3012, 3028, 3042, 3050, 3067, 3075, 3096, 3107, 3169, 3189, 3198, 3212, 3223, 3241, 3274, 3584, 3683
Zero-point energy: 197.2 kcal/mol
Entropy at 298.15 K (vibrations below 60 cm^-1 counted as 60): 553.7 J/(mol K)
Rotational constants (GHz): 0.514, 0.201, 0.171

O=S(=O)(Nc1ccccc1)[C@@H]1CO[C@H](B(O)O)c2ccccc21, C15H16BNO5S:

Harmonic vibrations (cm^-1): 23, 41, 49, 65, 80, 99, 117, 149, 156, 176, 212, 226, 259, 282, 290, 304, 328, 345, 368, 390, 415, 435, 445, 482, 484, 496, 516, 524, 533, 573, 577, 594, 623, 638, 659, 674, 702, 708, 724, 757, 761, 789, 811, 828, 838, 847, 894, 916, 919, 936, 963, 976, 983, 1001, 1006, 1013, 1018, 1036, 1052, 1064, 1068, 1070, 1109, 1142, 1148, 1172, 1173, 1182, 1200, 1204, 1217, 1240, 1246, 1263, 1280, 1309, 1312, 1315, 1344, 1348, 1352, 1392, 1405, 1408, 1448, 1455, 1487, 1503, 1516, 1532, 1534, 1625, 1642, 1651, 1653, 2922, 3009, 3058, 3135, 3177, 3183, 3187, 3192, 3195, 3205, 3209, 3219, 3236, 3583, 3805, 3850
Zero-point energy: 190.5 kcal/mol
Entropy at 298.15 K (vibrations below 60 cm^-1 counted as 60): 593.4 J/(mol K)
Rotational constants (GHz): 0.325, 0.266, 0.242

O=S(=O)(Nc1ccccc1)[C@@H]1CO[C@@H]2OCOC[C@@H]2C1, C13H17NO5S:

Harmonic vibrations (cm^-1): 22, 29, 39, 64, 113, 138, 144, 188, 202, 235, 264, 275, 297, 323, 332, 353, 415, 416, 425, 443, 447, 477, 507, 530, 541, 580, 623, 629, 652, 682, 703, 731, 765, 770, 826, 849, 877, 909, 921, 927, 934, 943, 979, 985, 1002, 1002, 1020, 1033, 1052, 1066, 1076, 1098, 1106, 1117, 1142, 1165, 1173, 1179, 1192, 1202, 1217, 1237, 1246, 1272, 1277, 1302, 1308, 1317, 1328, 1332, 1351, 1358, 1375, 1387, 1392, 1400, 1413, 1426, 1442, 1443, 1495, 1504, 1508, 1520, 1523, 1534, 1641, 1650, 2961, 2968, 2993, 3023, 3040, 3061, 3074, 3115, 3124, 3125, 3159, 3184, 3191, 3200, 3210, 3235, 3589
Zero-point energy: 189.5 kcal/mol
Entropy at 298.15 K (vibrations below 60 cm^-1 counted as 60): 546.4 J/(mol K)
Rotational constants (GHz): 0.497, 0.266, 0.202

O=S(=O)(Nc1ccccc1)[C@@H]1CO[C@@H]2OCOC[C@H]2C1, C13H17NO5S:

Harmonic vibrations (cm^-1): 28, 39, 56, 64, 97, 145, 168, 194, 216, 267, 272, 281, 313, 331, 334, 360, 396, 414, 419, 467, 471, 498, 503, 511, 526, 543, 562, 623, 631, 689, 694, 709, 763, 793, 827, 848, 856, 909, 920, 923, 939, 958, 979, 985, 1004, 1020, 1043, 1048, 1051, 1091, 1106, 1107, 1115, 1123, 1151, 1161, 1174, 1180, 1197, 1202, 1227, 1231, 1250, 1266, 1275, 1289, 1311, 1330, 1337, 1342, 1351, 1356, 1374, 1386, 1393, 1405, 1424, 1427, 1444, 1446, 1489, 1506, 1508, 1514, 1520, 1534, 1641, 1651, 2876, 2961, 2975, 3001, 3019, 3059, 3101, 3111, 3120, 3126, 3164, 3185, 3190, 3200, 3212, 3235, 3583
Zero-point energy: 189.6 kcal/mol
Entropy at 298.15 K (vibrations below 60 cm^-1 counted as 60): 543.0 J/(mol K)
Rotational constants (GHz): 0.429, 0.334, 0.240